**Deprotonation enthalpies of CC(=O)Oc1cc(OC(C)=O)c(N(C)C)o1, calculated (gas phase, 298.15 K, from a machine-learned potential, ±0.6 kcal/mol)**

| ion formed | atom | deprotonation enthalpy (kcal/mol) |
| --- | --- | --- |
| [CH2-]C(=O)Oc1cc(OC(C)=O)c(N(C)C)o1 | C | 357.3 |
| [CH2-]C(=O)Oc1cc(OC(C)=O)oc1N(C)C | C | 361.8 |